Computed tautomers (isolated molecules, 298.15 K, ±0.4 kcal/mol):

{"tautomer_a": "C=C(O)CC(=C)C1CC1", "tautomer_b": "CC(=O)C=C(C)C1CC1", "delta_h_a_to_b_kcal_per_mol": -14.2, "delta_g_a_to_b_kcal_per_mol": -15.0, "b_at_equilibrium": ">99"}
{"tautomer_a": "CC(O)=CC(C)=C1CC1", "tautomer_b": "CC(=O)C=C(C)C1CC1", "delta_h_a_to_b_kcal_per_mol": -16.7, "delta_g_a_to_b_kcal_per_mol": -16.9, "b_at_equilibrium": ">99"}
{"tautomer_a": "C=C(CC(C)=O)C1CC1", "tautomer_b": "CC(=O)C=C(C)C1CC1", "delta_h_a_to_b_kcal_per_mol": -3.0, "delta_g_a_to_b_kcal_per_mol": -2.8, "b_at_equilibrium": ">99"}
{"tautomer_a": "C=C(O)CC(C)=C1CC1", "tautomer_b": "CC(=O)C=C(C)C1CC1", "delta_h_a_to_b_kcal_per_mol": -21.6, "delta_g_a_to_b_kcal_per_mol": -21.6, "b_at_equilibrium": ">99"}
{"tautomer_a": "C=C(O)C=C(C)CCO", "tautomer_b": "CC(=O)C=C(C)CCO", "delta_h_a_to_b_kcal_per_mol": -13.7, "delta_g_a_to_b_kcal_per_mol": -14.2, "b_at_equilibrium": ">99"}
{"tautomer_a": "CC(=O)CC(C)=CCO", "tautomer_b": "CC(=O)C=C(C)CCO", "delta_h_a_to_b_kcal_per_mol": -3.3, "delta_g_a_to_b_kcal_per_mol": -3.0, "b_at_equilibrium": ">99"}
{"tautomer_a": "CC(O)=CC(C)=CCO", "tautomer_b": "CC(=O)C=C(C)CCO", "delta_h_a_to_b_kcal_per_mol": -9.5, "delta_g_a_to_b_kcal_per_mol": -9.9, "b_at_equilibrium": ">99"}
{"tautomer_a": "C=C(C=C(C)O)CCO", "tautomer_b": "CC(=O)C=C(C)CCO", "delta_h_a_to_b_kcal_per_mol": -11.7, "delta_g_a_to_b_kcal_per_mol": -11.9, "b_at_equilibrium": ">99"}